## Conformers, computed (isolated molecules, atoms numbered as in the SMILES, hydrogens last, machine-learned potential, ±0.1 kcal/mol)

### CC(C)CC(=C=O)[Si](C)(C)C

conformer: shape | ΔE (kcal/mol)
1: C1-C2-C4-C5 -65°; C2-C4-C5-C6 89°; C4-C5-Si8-C9 -65° | 0.00
2: C1-C2-C4-C5 175°; C2-C4-C5-C6 -53°; C4-C5-Si8-C9 -179° | 0.39
3: C1-C2-C4-C5 172°; C2-C4-C5-C6 -22°; C4-C5-Si8-C9 176° | 0.44
4: C1-C2-C4-C5 -61°; C2-C4-C5-C6 -69°; C4-C5-Si8-C9 -59° | 0.78

### CC(C)CC(=C=O)c1cccs1

1: C1-C2-C4-C5 -171°; C2-C4-C5-C6 -112°; C4-C5-C8-C9 -150° | 0.00
2: C1-C2-C4-C5 -64°; C2-C4-C5-C6 110°; C4-C5-C8-C9 -13° | 0.16
3: C1-C2-C4-C5 -65°; C2-C4-C5-C6 96°; C4-C5-C8-C9 149° | 1.05
4: C1-C2-C4-C5 58°; C2-C4-C5-C6 90°; C4-C5-C8-C9 -28° | 1.50
5: C1-C2-C4-C5 -59°; C2-C4-C5-C6 -84°; C4-C5-C8-C9 0° | 1.61

### CC(C)CC(Cl)=C=O

1: C1-C2-C4-C5 -63°; C2-C4-C5-Cl6 -63° | 0.00
2: C1-C2-C4-C5 -66°; C2-C4-C5-Cl6 -88° | 1.49
3: C1-C2-C4-C5 -57°; C2-C4-C5-Cl6 87° | 1.58

### CCC(=C=O)CB(O)O

1: C1-C2-C3-C4 -110°; C2-C3-C6-B7 70°; C3-C6-B7-O8 -158°; C6-B7-O8-H17 -177°; C6-B7-O9-H18 -1° | 0.00
2: C1-C2-C3-C4 -125°; C2-C3-C6-B7 -85°; C3-C6-B7-O8 157°; C6-B7-O8-H17 177°; C6-B7-O9-H18 4° | 0.20
3: C1-C2-C3-C4 -110°; C2-C3-C6-B7 69°; C3-C6-B7-O8 -157°; C6-B7-O8-H17 2°; C6-B7-O9-H18 -1° | 2.25

### CCC(=C=O)CC

1: C1-C2-C3-C4 -1°; C2-C3-C6-C7 180° | 0.00
2: C1-C2-C3-C4 1°; C2-C3-C6-C7 -66° | 0.26
3: C1-C2-C3-C4 -121°; C2-C3-C6-C7 58° | 0.32
4: C1-C2-C3-C4 -84°; C2-C3-C6-C7 -60° | 1.37

### CCC(=C=O)CCC(=O)O

1: C1-C2-C3-C4 110°; C2-C3-C6-C7 -79°; C3-C6-C7-C8 -70°; C6-C7-C8-O9 -17°; C7-C8-O10-H20 178° | 0.00
2: C1-C2-C3-C4 2°; C2-C3-C6-C7 -178°; C3-C6-C7-C8 180°; C6-C7-C8-O9 1°; C7-C8-O10-H20 -180° | 0.18
3: C1-C2-C3-C4 -3°; C2-C3-C6-C7 69°; C3-C6-C7-C8 -178°; C6-C7-C8-O9 3°; C7-C8-O10-H20 -180° | 0.26
4: C1-C2-C3-C4 -116°; C2-C3-C6-C7 175°; C3-C6-C7-C8 -180°; C6-C7-C8-O9 -2°; C7-C8-O10-H20 180° | 0.38